## Reaction thermochemistry, calculated (gas phase, 298.15 K, ±0.6 to 1.3 kcal/mol)

| reaction | type | reaction enthalpy (kcal/mol) |
| --- | --- | --- |
| C[Si](C)(CNO)C1CC1 + ClCl = C[Si](C)(CNO)C1(Cl)CC1 + Cl | chlorination of a saturated carbon | -29.7 |
| C[Si](C)(CNO)C1CC1 + [H][H] = CCC[Si](C)(C)CNO | opening of the three-membered ring with hydrogen | -35.0 |
| C[Si](C)(CNO)C1CC1 + [H][H] = CC(C)[Si](C)(C)CNO | opening of the three-membered ring with hydrogen | -34.1 |
| C[Si](C)(CNO)C1CC1 + ClCl = C[Si](CCl)(CNO)C1CC1 + Cl | chlorination of a saturated carbon | -25.1 |
| C[Si](C)(CNO)n1cc2c(n1)CCCN2 + ClCl = C[Si](C)(CNO)n1cc2c(n1)CC(Cl)CN2 + Cl | chlorination of a saturated carbon | -30.0 |
| C[Si](C)(CNO)n1cc2c(n1)CCCN2 + O[N+](=O)[O-] = C[Si](C)(CNO)n1nc2c(c1[N+](=O)[O-])NCCC2 + O | nitration of the aromatic ring with nitric acid | -31.9 |
| C[Si](C)(CNO)n1cc2c(n1)CCCN2 + ClCl = C[Si](C)(CNO)n1nc2c(c1Cl)NCCC2 + Cl | chlorination of the aromatic ring | -28.2 |
| C[Si](C)(CNO)n1cc2c(n1)CCCN2 + ClCl = C[Si](C)(CNO)n1cc2c(n1)C(Cl)CCN2 + Cl | chlorination of a saturated carbon | -30.5 |
| C[Si](C)(CNS(=O)(=O)c1ccccc1)c1cncs1 + O[N+](=O)[O-] = C[Si](C)(CNS(=O)(=O)c1ccccc1)c1scnc1[N+](=O)[O-] + O | nitration of the aromatic ring with nitric acid | -28.5 |
| C[Si](C)(CNS(=O)(=O)c1ccccc1)c1cncs1 + ClCl = C[Si](CCl)(CNS(=O)(=O)c1ccccc1)c1cncs1 + Cl | chlorination of a saturated carbon | -25.0 |
| C[Si](C)(CNS(=O)(=O)c1ccccc1)c1cncs1 + O[N+](=O)[O-] = C[Si](C)(CNS(=O)(=O)c1cccc([N+](=O)[O-])c1)c1cncs1 + O | nitration of the aromatic ring with nitric acid | -29.9 |
| C[Si](C)(CNS(=O)(=O)c1ccccc1)c1cncs1 + ClCl = C[Si](C)(CNS(=O)(=O)c1ccccc1Cl)c1cncs1 + Cl | chlorination of the aromatic ring | -27.8 |
| C[Si](C)(CO)C1CCC(NS(=O)(=O)c2cc(Br)[nH]n2)CN1 = C[Si](C)(C=O)C1CCC(NS(=O)(=O)c2cc(Br)[nH]n2)CN1 + [H][H] | loss of hydrogen from the alcohol | 24.1 |
| C[Si](C)(CO)C1CCC(NS(=O)(=O)c2cc(Br)[nH]n2)CN1 + O[N+](=O)[O-] = C[Si](C)(CO)C1CCC(NS(=O)(=O)c2n[nH]c(Br)c2[N+](=O)[O-])CN1 + O | nitration of the aromatic ring with nitric acid | -19.2 |
| C[Si](C)(CO)C1CCC(NS(=O)(=O)c2cc(Br)[nH]n2)CN1 + ClCl = C[Si](C)(CO)C1CCC(NS(=O)(=O)c2cc(Br)[nH]n2)C(Cl)N1 + Cl | chlorination of a saturated carbon | -34.6 |
| C[Si](C)(CO)C1CCC(NS(=O)(=O)c2cc(Br)[nH]n2)CN1 + ClCl = C[Si](C)(CO)C1CCC(NS(=O)(=O)c2n[nH]c(Br)c2Cl)CN1 + Cl | chlorination of the aromatic ring | -22.6 |
| C[Si](C)(CO)C1CCCC(N)CCN1 + ClCl = C[Si](C)(CO)C1NCCC(N)CCC1Cl + Cl | chlorination of a saturated carbon | -30.7 |
| C[Si](C)(CO)C1CCCC(N)CCN1 = C[Si](C)(C=O)C1CCCC(N)CCN1 + [H][H] | loss of hydrogen from the alcohol | 24.7 |
| C[Si](C)(COC(F)(F)F)N1CCC2CCC21 + ClCl = C[Si](C)(COC(F)(F)F)N1CCC2(Cl)CCC12 + Cl | chlorination of a saturated carbon | -33.1 |
| C[Si](C)(COC(F)(F)F)N1CCC2CCC21 + ClCl = C[Si](C)(COC(F)(F)F)N1CCC2C(Cl)CC21 + Cl | chlorination of a saturated carbon | -32.2 |
| C[Si](C)(COC(F)(F)F)N1CCC2CCC21 + [H][H] = CCC1CCN([Si](C)(C)COC(F)(F)F)C1 | opening of the four-membered ring with hydrogen | -30.6 |
| C[Si](C)(COC(F)(F)F)N1CCC2CCC21 + [H][H] = CC1CCN([Si](C)(C)COC(F)(F)F)C1C | opening of the four-membered ring with hydrogen | -34.1 |
| C[Si](C)(CS(C)(=O)=O)c1cc(CN)[nH]n1 + ClCl = C[Si](CCl)(CS(C)(=O)=O)c1cc(CN)[nH]n1 + Cl | chlorination of a saturated carbon | -25.5 |
| C[Si](C)(CS(C)(=O)=O)c1cc(CN)[nH]n1 + C = CN + Cc1cc([Si](C)(C)CS(C)(=O)=O)n[nH]1 | exchange of groups with methane | 5.7 |
| C[Si](C)(CS(C)(=O)=O)c1cc(CN)[nH]n1 + O[N+](=O)[O-] = C[Si](C)(CS(C)(=O)=O)c1n[nH]c(CN)c1[N+](=O)[O-] + O | nitration of the aromatic ring with nitric acid | -32.6 |
| C[Si](C)(CS(C)(=O)=O)c1cc(CN)[nH]n1 + ClCl = C[Si](C)(c1cc(CN)[nH]n1)C(Cl)S(C)(=O)=O + Cl | chlorination of a saturated carbon | -23.5 |
| C[Si](C)(CS)C(CO)(Cc1occ2ccccc12)C1(S)NCC1Br + Cl = C[Si](C)(CS)C(CO)(Cc1occ2ccccc12)C1(S)NCC1Cl + Br | exchange of bromine for chlorine | 0.0 |
| C[Si](C)(CS)C(CO)(Cc1occ2ccccc12)C1(S)NCC1Br + ClCl = C[Si](CS)(CCl)C(CO)(Cc1occ2ccccc12)C1(S)NCC1Br + Cl | chlorination of a saturated carbon | -24.5 |
| C[Si](C)(CS)C(CO)(Cc1occ2ccccc12)C1(S)NCC1Br + O[N+](=O)[O-] = C[Si](C)(CS)C(CO)(Cc1occ2c([N+](=O)[O-])cccc12)C1(S)NCC1Br + O | nitration of the aromatic ring with nitric acid | -31.6 |
| C[Si](C)(CS)c1c(N(CC(O)F)c2nnon2)nsc1S + C = CC(O)F + CN(c1nnon1)c1nsc(S)c1[Si](C)(C)CS | exchange of groups with methane | 1.8 |
| C[Si](C)(CS)c1c(N(CC(O)F)c2nnon2)nsc1S + C = CCN(c1nnon1)c1nsc(S)c1[Si](C)(C)CS + OCF | exchange of groups with methane | 6.8 |
| C[Si](C)(CS)c1c(N(CC(O)F)c2nnon2)nsc1S + ClCl = C[Si](CS)(CCl)c1c(N(CC(O)F)c2nnon2)nsc1S + Cl | chlorination of a saturated carbon | -26.3 |
| C[Si](C)(CS)c1c(N(CC(O)F)c2nnon2)nsc1S = C[Si](C)(CS)c1c(N(CC(=O)F)c2nnon2)nsc1S + [H][H] | loss of hydrogen from the alcohol | 10.5 |
| C[Si](C)(CS)c1n[nH]c2c1CNC(S(N)(=O)=O)C2CO + ClCl = C[Si](C)(CS)c1n[nH]c2c1CNC(Cl)(S(N)(=O)=O)C2CO + Cl | chlorination of a saturated carbon | -28.7 |
| C[Si](C)(CS)c1n[nH]c2c1CNC(S(N)(=O)=O)C2CO = C[Si](C)(CS)c1n[nH]c2c1CNC(S(N)(=O)=O)C2C=O + [H][H] | loss of hydrogen from the alcohol | 22.0 |
| C[Si](C)(CS)c1n[nH]c2c1CNC(S(N)(=O)=O)C2CO + C = CC1c2[nH]nc([Si](C)(C)CS)c2CNC1S(N)(=O)=O + CO | exchange of groups with methane | 9.5 |
| C[Si](C)(CS)c1n[nH]c2c1CNC(S(N)(=O)=O)C2CO + ClCl = C[Si](C)(CS)c1n[nH]c2c1CNC(S(N)(=O)=O)C2(Cl)CO + Cl | chlorination of a saturated carbon | -27.9 |
| C[Si](C)(c1cccc(C(F)(F)F)c1Cl)C(O)O + O[N+](=O)[O-] = C[Si](C)(c1ccc([N+](=O)[O-])c(C(F)(F)F)c1Cl)C(O)O + O | nitration of the aromatic ring with nitric acid | -18.7 |
| C[Si](C)(c1cccc(C(F)(F)F)c1Cl)C(O)O = C[Si](C)(C(=O)O)c1cccc(C(F)(F)F)c1Cl + [H][H] | loss of hydrogen from the alcohol | -0.7 |
| C[Si](C)(c1cccc(C(F)(F)F)c1Cl)C(O)O + O[N+](=O)[O-] = C[Si](C)(c1cc([N+](=O)[O-])cc(C(F)(F)F)c1Cl)C(O)O + O | nitration of the aromatic ring with nitric acid | -28.4 |
| C[Si](C)(c1cccc(C(F)(F)F)c1Cl)C(O)O + ClCl = C[Si](C)(c1cc(Cl)cc(C(F)(F)F)c1Cl)C(O)O + Cl | chlorination of the aromatic ring | -28.2 |
| C[Si](CC(F)F)(CS(C)(=O)=O)n1nnc(Br)n1 + C = CC[Si](C)(CS(C)(=O)=O)n1nnc(Br)n1 + FCF | exchange of groups with methane | 8.9 |
| C[Si](CC(F)F)(CS(C)(=O)=O)n1nnc(Br)n1 + ClCl = C[Si](CC(F)(F)Cl)(CS(C)(=O)=O)n1nnc(Br)n1 + Cl | chlorination of a saturated carbon | -29.7 |
| C[Si](CC(F)F)(CS(C)(=O)=O)n1nnc(Br)n1 + Cl = C[Si](CC(F)F)(CS(C)(=O)=O)n1nnc(Cl)n1 + Br | exchange of bromine for chlorine | 0.2 |
| C[Si](CC(F)F)(CS(C)(=O)=O)n1nnc(Br)n1 + ClCl = C[Si](CC(F)F)(CS(=O)(=O)CCl)n1nnc(Br)n1 + Cl | chlorination of a saturated carbon | -22.8 |